Distorted molecules: calculated positions (Å) and forces (eV/Å, ±0.009); atoms in the order of the SMILES, hydrogens last

**CC1=C[C@@H]1c1ccc(C)cc1**

Energy above the relaxed shape: 2.107 eV

{"atoms": ["C", "C", "C", "C", "C", "C", "C", "C", "C", "C", "C", "H", "H", "H", "H", "H", "H", "H", "H", "H", "H", "H", "H"],
 "positions": [[-2.009, -0.106, -3.219], [-2.134, 0.445, -1.683], [-2.454, 1.455, -0.948], [-2.006, 0.123, -0.368], [-0.71, -0.023, 0.273], [-0.501, -0.905, 1.229], [0.817, -0.974, 1.962], [1.913, -0.342, 1.449], [3.217, -0.436, 2.095], [1.712, 0.65, 0.417], [0.387, 0.728, -0.182], [-2.599, -0.867, -3.401], [-2.146, 0.677, -3.909], [-0.956, -0.399, -3.192], [-2.753, 2.44, -0.859], [-2.782, -0.522, 0.133], [-1.288, -1.491, 1.635], [0.902, -1.747, 2.724], [3.144, -0.418, 3.226], [3.731, -1.441, 1.87], [3.884, 0.335, 1.716], [2.505, 1.107, 0.048], [0.255, 1.491, -1.013]],
 "forces": [[3.82, 3.837, 4.812], [-1.334, 0.504, -8.147], [0.543, -1.505, -0.353], [-1.453, -1.42, 4.807], [1.212, 1.622, -1.867], [3.492, -1.35, 4.342], [-3.03, -1.321, -2.139], [-1.055, 2.189, -0.62], [1.939, -1.904, 1.202], [-6.075, -4.019, 1.175], [2.817, 1.761, -0.183], [-2.931, -3.842, -0.662], [-0.209, 0.993, -0.615], [-0.146, -0.276, -0.637], [-0.444, 1.442, 0.42], [0.625, 0.47, -0.402], [-0.643, -0.475, 0.175], [0.06, 0.371, 0.028], [0.136, 0.27, -1.309], [-0.713, 1.34, 0.201], [0.113, 0.06, 0.331], [3.23, 2.354, -1.679], [0.048, -1.1, 1.116]]}

**Brn1cccc1**

Energy above the relaxed shape: 3.150 eV

{"atoms": ["Br", "N", "C", "C", "C", "C", "H", "H", "H", "H"],
 "positions": [[-1.01, 0.685, -2.57], [-0.37, 0.126, -0.834], [-1.118, -0.484, -0.075], [-0.212, -0.48, 1.082], [0.773, 0.14, 0.795], [0.887, 0.616, -0.468], [-2.141, -0.787, -0.183], [-0.547, -1.042, 2.038], [1.783, 0.242, 1.43], [1.488, 1.145, -1.042]],
 "forces": [[0.194, -0.338, 0.632], [2.81, 5.361, -10.014], [-1.213, -2.769, 6.514], [-13.974, -8.795, 5.028], [16.753, 6.661, 1.588], [-5.543, -3.185, 1.582], [0.138, -0.026, -0.333], [1.013, 1.248, -1.714], [-2.592, -0.249, -0.887], [2.413, 2.091, -2.395]]}